Conformers, calculated (gas phase, atoms numbered as in the SMILES, hydrogens last, ±0.004 eV)

O=CC(O)(O)CC(=O)O

conformer	shape	ΔE (eV)
1	O1-C2-C3-O4 6°; C2-C3-O4-H11 -24°; C2-C3-O5-H12 -170°; C2-C3-C6-C7 176°; C3-C6-C7-O8 -36°; hydrogen bond O4-H···O1 2.13 Å; hydrogen bond O5-H···O8 1.96 Å	0.000
2	O1-C2-C3-O4 123°; C2-C3-O4-H11 86°; C2-C3-O5-H12 79°; C2-C3-C6-C7 -65°; C3-C6-C7-O8 -31°; hydrogen bond O5-H···O8 1.91 Å	0.024
3	O1-C2-C3-O4 15°; C2-C3-O4-H11 -10°; C2-C3-O5-H12 77°; C2-C3-C6-C7 -53°; C3-C6-C7-O8 33°; hydrogen bond O4-H···O1 2.01 Å	0.027
4	O1-C2-C3-O4 -124°; C2-C3-O4-H11 81°; C2-C3-O5-H12 1°; C2-C3-C6-C7 64°; C3-C6-C7-O8 -50°; hydrogen bond O5-H···O1 1.97 Å	0.081
5	O1-C2-C3-O4 122°; C2-C3-O4-H11 -154°; C2-C3-O5-H12 10°; C2-C3-C6-C7 -65°; C3-C6-C7-O8 58°; hydrogen bond O5-H···O1 2.01 Å	0.097

CP(C)[P@H]CCCl

conformer	shape	ΔE (eV)
1	C1-P2-P4-C5 -89°; P2-P4-C5-C6 -62°; P4-C5-C6-Cl7 178°	0.000
2	C1-P2-P4-C5 162°; P2-P4-C5-C6 -56°; P4-C5-C6-Cl7 -67°	0.031
3	C1-P2-P4-C5 175°; P2-P4-C5-C6 -175°; P4-C5-C6-Cl7 -178°	0.035
4	C1-P2-P4-C5 29°; P2-P4-C5-C6 -179°; P4-C5-C6-Cl7 -178°	0.044
5	C1-P2-P4-C5 175°; P2-P4-C5-C6 179°; P4-C5-C6-Cl7 67°	0.044

CN(C)C[P@](C)[C@@H]1CCC[C@H](O)[C@H]1Cl

conformer	shape	ΔE (eV)
1	C1-N2-C4-P5 -172°; N2-C4-P5-C6 166°; C4-P5-C7-C8 39°; C10-C11-O12-H34 -175°; P5 on C7 equatorial; O12 on C11 equatorial; Cl14 on C13 equatorial	0.000
2	C1-N2-C4-P5 165°; N2-C4-P5-C6 -66°; C4-P5-C7-C8 -48°; C10-C11-O12-H34 -175°; P5 on C7 equatorial; O12 on C11 equatorial; Cl14 on C13 equatorial	0.060
3	C1-N2-C4-P5 -74°; N2-C4-P5-C6 -80°; C4-P5-C7-C8 53°; C10-C11-O12-H34 -177°; P5 on C7 equatorial; O12 on C11 equatorial; Cl14 on C13 equatorial	0.077
4	C1-N2-C4-P5 121°; N2-C4-P5-C6 50°; C4-P5-C7-C8 -76°; C10-C11-O12-H34 -58°; P5 on C7 axial; O12 on C11 axial; Cl14 on C13 axial	0.114

CN(C)C[P@](C)[C@@H]1CCC[C@H](O)[C@@H]1Cl

conformer	shape	ΔE (eV)
1	C1-N2-C4-P5 -170°; N2-C4-P5-C6 173°; C4-P5-C7-C8 -88°; C10-C11-O12-H34 -70°; P5 on C7 equatorial; O12 on C11 equatorial; Cl14 on C13 axial	0.000
2	C1-N2-C4-P5 -77°; N2-C4-P5-C6 -78°; C4-P5-C7-C8 28°; C10-C11-O12-H34 -71°; P5 on C7 equatorial; O12 on C11 equatorial; Cl14 on C13 axial	0.020
3	C1-N2-C4-P5 -114°; N2-C4-P5-C6 51°; C4-P5-C7-C8 -80°; C10-C11-O12-H34 -71°; P5 on C7 equatorial; O12 on C11 equatorial; Cl14 on C13 axial	0.051
4	C1-N2-C4-P5 60°; N2-C4-P5-C6 -101°; C4-P5-C7-C8 -85°; C10-C11-O12-H34 -71°; P5 on C7 equatorial; O12 on C11 equatorial; Cl14 on C13 axial	0.059
5	C1-N2-C4-P5 59°; N2-C4-P5-C6 -99°; C4-P5-C7-C8 32°; C10-C11-O12-H34 -70°; P5 on C7 equatorial; O12 on C11 equatorial; Cl14 on C13 axial	0.085

O=[N+]([O-])c1ccc(/N=C/C=C/[SiH3])cc1

conformer	shape	ΔE (eV)
1	O1-N2-C4-C5 -180°; C6-C7-N8-C9 47°; N8-C9-C10-C11 -180°	0.000
2	O1-N2-C4-C5 1°; C6-C7-N8-C9 138°; N8-C9-C10-C11 -2°	0.107

O=[N+]([O-])c1ccc(/N=C\C=C/[SiH3])cc1

conformer	shape	ΔE (eV)
1	O1-N2-C4-C5 0°; C6-C7-N8-C9 -111°; N8-C9-C10-C11 -177°	0.000
2	O1-N2-C4-C5 178°; C6-C7-N8-C9 -115°; N8-C9-C10-C11 -177°	0.011
3	O1-N2-C4-C5 0°; C6-C7-N8-C9 -93°; N8-C9-C10-C11 180°	0.011
4	O1-N2-C4-C5 0°; C6-C7-N8-C9 52°; N8-C9-C10-C11 53°	0.130
5	O1-N2-C4-C5 -1°; C6-C7-N8-C9 -54°; N8-C9-C10-C11 -54°	0.130